# Computed effects of one substituent (isolated molecules, 298.15 K, machine-learned potential, ±0.5 kcal/mol)

## Bond dissociation enthalpy

| substituent | molecule | product | bond dissociation enthalpy (kcal/mol) |
| --- | --- | --- | --- |
| carbamoyl | Cc1cccc2ccc(C(N)=O)cc12 | Cc1cccc2ccc(C(N)=O)[c]c12 + [H] | 110.3 |
| tert-butyl | Cc1cccc2ccc(C(C)(C)C)cc12 | Cc1cccc2ccc(C(C)(C)C)[c]c12 + [H] | 110.8 |
| acetyl | CC(=O)c1ccc2cccc(C)c2c1 | CC(=O)c1[c]c2c(C)cccc2cc1 + [H] | 111.2 |
| dimethylamino | Cc1cccc2ccc(N(C)C)cc12 | Cc1cccc2ccc(N(C)C)[c]c12 + [H] | 111.5 |
| cyclopropyl | Cc1cccc2ccc(C3CC3)cc12 | Cc1cccc2ccc(C3CC3)[c]c12 + [H] | 112.0 |
| aminomethyl | Cc1cccc2ccc(CN)cc12 | Cc1cccc2ccc(CN)[c]c12 + [H] | 112.2 |
| methyl | Cc1ccc2cccc(C)c2c1 | Cc1[c]c2c(C)cccc2cc1 + [H] | 112.2 |
| hydroxymethyl | Cc1cccc2ccc(CO)cc12 | Cc1cccc2ccc(CO)[c]c12 + [H] | 112.2 |
| vinyl | C=Cc1ccc2cccc(C)c2c1 | C=Cc1[c]c2c(C)cccc2cc1 + [H] | 112.5 |
| methoxycarbonyl | COC(=O)c1ccc2cccc(C)c2c1 | COC(=O)c1[c]c2c(C)cccc2cc1 + [H] | 113.1 |
| bromo | Cc1cccc2ccc(Br)cc12 | Cc1cccc2ccc(Br)[c]c12 + [H] | 113.4 |
| nitro | Cc1cccc2ccc([N+](=O)[O-])cc12 | Cc1cccc2ccc([N+](=O)[O-])[c]c12 + [H] | 115.0 |

| substituent | molecule | product | bond dissociation enthalpy (kcal/mol) |
| --- | --- | --- | --- |
| benzyl | CC(=O)c1cccc(Cc2ccccc2)c1 | CC(=O)c1c[c]cc(Cc2ccccc2)c1 + [H] | 112.6 |
| aminomethyl | CC(=O)c1cccc(CN)c1 | CC(=O)c1c[c]cc(CN)c1 + [H] | 112.6 |
| methyl | CC(=O)c1cccc(C)c1 | CC(=O)c1c[c]cc(C)c1 + [H] | 112.7 |
| cyclopropyl | CC(=O)c1cccc(C2CC2)c1 | CC(=O)c1c[c]cc(C2CC2)c1 + [H] | 112.7 |
| acetamido | CC(=O)Nc1cccc(C(C)=O)c1 | CC(=O)Nc1c[c]cc(C(C)=O)c1 + [H] | 112.8 |
| hydroxy | CC(=O)c1cccc(O)c1 | CC(=O)c1c[c]cc(O)c1 + [H] | 112.9 |
| chloro | CC(=O)c1cccc(Cl)c1 | CC(=O)c1c[c]cc(Cl)c1 + [H] | 112.9 |
| acetyl | CC(=O)c1cccc(C(C)=O)c1 | CC(=O)c1c[c]cc(C(C)=O)c1 + [H] | 113.0 |
| carboxy | CC(=O)c1cccc(C(=O)O)c1 | CC(=O)c1c[c]cc(C(=O)O)c1 + [H] | 113.1 |
| fluoro | CC(=O)c1cccc(F)c1 | CC(=O)c1c[c]cc(F)c1 + [H] | 113.2 |
| trifluoromethyl | CC(=O)c1cccc(C(F)(F)F)c1 | CC(=O)c1c[c]cc(C(F)(F)F)c1 + [H] | 113.4 |
| cyano | CC(=O)c1cccc(C#N)c1 | CC(=O)c1c[c]cc(C#N)c1 + [H] | 113.5 |

## Proton affinity

| substituent | molecule | product | proton affinity (kcal/mol) |
| --- | --- | --- | --- |
| fluoro | FC1CNCCO1 | FC1CNCC[OH+]1 | 188.8 |
| ethynyl | C#CC1CNCCO1 | C#CC1CNCC[OH+]1 | 195.2 |
| carboxy | O=C(O)C1CNCCO1 | O=C(O)C1CNCC[OH+]1 | 195.9 |
| formyl | O=CC1CNCCO1 | O=CC1CNCC[OH+]1 | 196.1 |
| mercapto | SC1CNCCO1 | SC1CNCC[OH+]1 | 196.5 |
| H | C1COCCN1 | C1C[OH+]CCN1 | 196.8 |
| hydroxy | OC1CNCCO1 | OC1CNCC[OH+]1 | 199.5 |
| cyclopropyl | C1COC(C2CC2)CN1 | C1C[OH+]C(C2CC2)CN1 | 201.9 |
| isopropyl | CC(C)C1CNCCO1 | CC(C)C1CNCC[OH+]1 | 202.1 |
| phenyl | c1ccc(C2CNCCO2)cc1 | c1ccc(C2CNCC[OH+]2)cc1 | 202.9 |
| hydroxymethyl | OCC1CNCCO1 | OCC1CNCC[OH+]1 | 203.4 |
| acetoxy | CC(=O)OC1CNCCO1 | CC(=O)OC1CNCC[OH+]1 | 204.7 |